## Calculated enthalpies of homolysis (gas phase, 298.15 K, machine-learned potential, ±0.5 kcal/mol)

### CCC1CCCC(C(=O)OC)C1

| bond | radicals formed | enthalpy of homolysis (kcal/mol) |
| --- | --- | --- |
| C-C | [CH3] + [CH2]C1CCCC(C(=O)OC)C1 | 89.5 |
| C-C | [CH2]C + COC(=O)C1C[CH]CCC1 | 87.9 |
| C-C | CCC1C[CH]CCC1 + CO[C]=O | 92.8 |
| C-O | CCC1CCCC([C]=O)C1 + C[O] | 100.0 |
| C-O | CCC1CCCC(C([O])=O)C1 + [CH3] | 87.2 |
| C-H | [CH2]CC1CCCC(C(=O)OC)C1 + [H] | 101.3 |
| C-H | C[CH]C1CCCC(C(=O)OC)C1 + [H] | 98.6 |
| C-H | CC[C]1CCCC(C(=O)OC)C1 + [H] | 97.7 |
| C-H | CCC1[CH]CCC(C(=O)OC)C1 + [H] | 99.4 |
| C-H | CCC1C[CH]CC(C(=O)OC)C1 + [H] | 99.1 |
| C-H | CCC1CC[CH]C(C(=O)OC)C1 + [H] | 99.8 |
| C-H | CCC1CCC[C](C(=O)OC)C1 + [H] | 90.8 |
| C-H | [CH2]OC(=O)C1CCCC(CC)C1 + [H] | 99.2 |
| C-H | CCC1[CH]C(C(=O)OC)CCC1 + [H] | 100.0 |

### CCC1CCCC(C(C)(C)C)C1

| bond | radicals formed | enthalpy of homolysis (kcal/mol) |
| --- | --- | --- |
| C-C | [CH3] + [CH2]C1CCCC(C(C)(C)C)C1 | 89.4 |
| C-C | [CH2]C + CC(C)(C)C1C[CH]CCC1 | 87.8 |
| C-C | CCC1C[CH]CCC1 + C[C](C)C | 83.1 |
| C-C | CCC1CCCC([C](C)C)C1 + [CH3] | 85.5 |
| C-H | [CH2]CC1CCCC(C(C)(C)C)C1 + [H] | 100.9 |
| C-H | C[CH]C1CCCC(C(C)(C)C)C1 + [H] | 98.6 |
| C-H | CC[C]1CCCC(C(C)(C)C)C1 + [H] | 97.3 |
| C-H | CCC1[CH]CCC(C(C)(C)C)C1 + [H] | 99.1 |
| C-H | CCC1C[CH]CC(C(C)(C)C)C1 + [H] | 98.7 |
| C-H | CCC1CC[CH]C(C(C)(C)C)C1 + [H] | 98.4 |
| C-H | CCC1CCC[C](C(C)(C)C)C1 + [H] | 97.3 |
| C-H | [CH2]C(C)(C)C1CCCC(CC)C1 + [H] | 101.5 |
| C-H | CCC1[CH]C(C(C)(C)C)CCC1 + [H] | 98.2 |

### CCC1CCCC(C(C)C)C1

| bond | radicals formed | enthalpy of homolysis (kcal/mol) |
| --- | --- | --- |
| C-C | [CH3] + [CH2]C1CCCC(C(C)C)C1 | 89.1 |
| C-C | [CH2]C + CC(C)C1C[CH]CCC1 | 87.6 |
| C-C | CCC1C[CH]CCC1 + C[CH]C | 85.3 |
| C-C | C[CH]C1CCCC(CC)C1 + [CH3] | 86.9 |
| C-H | [CH2]CC1CCCC(C(C)C)C1 + [H] | 100.8 |
| C-H | C[CH]C1CCCC(C(C)C)C1 + [H] | 98.7 |
| C-H | CC[C]1CCCC(C(C)C)C1 + [H] | 97.1 |
| C-H | CCC1[CH]CCC(C(C)C)C1 + [H] | 99.2 |
| C-H | CCC1C[CH]CC(C(C)C)C1 + [H] | 98.7 |
| C-H | CCC1CC[CH]C(C(C)C)C1 + [H] | 98.7 |
| C-H | CCC1CCC[C](C(C)C)C1 + [H] | 96.8 |
| C-H | CCC1CCCC([C](C)C)C1 + [H] | 96.3 |
| C-H | [CH2]C(C)C1CCCC(CC)C1 + [H] | 101.3 |
| C-H | CCC1[CH]C(C(C)C)CCC1 + [H] | 98.3 |

### CCC1CCCC(C(N)=O)C1

| bond | radicals formed | enthalpy of homolysis (kcal/mol) |
| --- | --- | --- |
| C-C | [CH3] + [CH2]C1CCCC(C(N)=O)C1 | 89.3 |
| C-C | [CH2]C + NC(=O)C1C[CH]CCC1 | 87.7 |
| C-C | CCC1C[CH]CCC1 + N[C]=O | 86.3 |
| C-N | CCC1CCCC([C]=O)C1 + [NH2] | 98.2 |
| C-H | [CH2]CC1CCCC(C(N)=O)C1 + [H] | 101.2 |
| C-H | C[CH]C1CCCC(C(N)=O)C1 + [H] | 98.7 |
| C-H | CC[C]1CCCC(C(N)=O)C1 + [H] | 97.6 |
| C-H | CCC1[CH]CCC(C(N)=O)C1 + [H] | 99.4 |
| C-H | CCC1C[CH]CC(C(N)=O)C1 + [H] | 98.8 |
| C-H | CCC1CC[CH]C(C(N)=O)C1 + [H] | 99.8 |
| C-H | CCC1CCC[C](C(N)=O)C1 + [H] | 92.3 |
| N-H | CCC1CCCC(C([NH])=O)C1 + [H] | 111.6 |
| C-H | CCC1[CH]C(C(N)=O)CCC1 + [H] | 99.3 |

### CCC1CCCC(CN)C1

| bond | radicals formed | enthalpy of homolysis (kcal/mol) |
| --- | --- | --- |
| C-C | [CH3] + [CH2]C1CCCC(CN)C1 | 89.4 |
| C-C | [CH2]C + NCC1C[CH]CCC1 | 87.7 |
| C-C | CCC1C[CH]CCC1 + [CH2]N | 81.4 |
| C-N | [CH2]C1CCCC(CC)C1 + [NH2] | 85.4 |
| C-H | [CH2]CC1CCCC(CN)C1 + [H] | 100.9 |
| C-H | C[CH]C1CCCC(CN)C1 + [H] | 98.7 |
| C-H | CC[C]1CCCC(CN)C1 + [H] | 97.3 |
| C-H | CCC1[CH]CCC(CN)C1 + [H] | 99.1 |
| C-H | CCC1C[CH]CC(CN)C1 + [H] | 98.8 |
| C-H | CCC1CC[CH]C(CN)C1 + [H] | 99.2 |
| C-H | CCC1CCC[C](CN)C1 + [H] | 97.5 |
| C-H | CCC1CCCC([CH]N)C1 + [H] | 92.2 |
| N-H | CCC1CCCC(C[NH])C1 + [H] | 99.1 |
| C-H | CCC1[CH]C(CN)CCC1 + [H] | 99.1 |

### CCC1CCCC(CO)C1

| bond | radicals formed | enthalpy of homolysis (kcal/mol) |
| --- | --- | --- |
| C-C | [CH3] + [CH2]C1CCCC(CO)C1 | 89.1 |
| C-C | [CH2]C + OCC1C[CH]CCC1 | 87.7 |
| C-C | CCC1C[CH]CCC1 + [CH2]O | 85.8 |
| C-O | [CH2]C1CCCC(CC)C1 + [OH] | 94.1 |
| C-H | [CH2]CC1CCCC(CO)C1 + [H] | 100.9 |
| C-H | C[CH]C1CCCC(CO)C1 + [H] | 98.6 |
| C-H | CC[C]1CCCC(CO)C1 + [H] | 97.4 |
| C-H | CCC1[CH]CCC(CO)C1 + [H] | 99.2 |
| C-H | CCC1C[CH]CC(CO)C1 + [H] | 99.0 |
| C-H | CCC1CC[CH]C(CO)C1 + [H] | 99.3 |
| C-H | CCC1CCC[C](CO)C1 + [H] | 97.4 |
| C-H | CCC1CCCC([CH]O)C1 + [H] | 95.2 |
| O-H | CCC1CCCC(C[O])C1 + [H] | 104.3 |
| C-H | CCC1[CH]C(CO)CCC1 + [H] | 99.3 |

### CCC1CCCC(N)C1

| bond | radicals formed | enthalpy of homolysis (kcal/mol) |
| --- | --- | --- |
| C-C | [CH3] + [CH2]C1CCCC(N)C1 | 89.2 |
| C-C | [CH2]C + NC1C[CH]CCC1 | 87.6 |
| C-N | CCC1C[CH]CCC1 + [NH2] | 86.6 |
| C-H | [CH2]CC1CCCC(N)C1 + [H] | 101.3 |
| C-H | C[CH]C1CCCC(N)C1 + [H] | 98.6 |
| C-H | CC[C]1CCCC(N)C1 + [H] | 97.2 |
| C-H | CCC1[CH]CCC(N)C1 + [H] | 99.2 |
| C-H | CCC1C[CH]CC(N)C1 + [H] | 98.8 |
| C-H | CCC1CC[CH]C(N)C1 + [H] | 99.7 |
| C-H | CCC1CCC[C](N)C1 + [H] | 91.0 |
| N-H | CCC1CCCC([NH])C1 + [H] | 100.5 |
| C-H | CCC1[CH]C(N)CCC1 + [H] | 99.7 |

### CCC1CCCC(NC(C)=O)C1

| bond | radicals formed | enthalpy of homolysis (kcal/mol) |
| --- | --- | --- |
| C-C | [CH3] + [CH2]C1CCCC(NC(C)=O)C1 | 89.3 |
| C-C | [CH2]C + CC(=O)NC1C[CH]CCC1 | 87.9 |
| C-N | CCC1C[CH]CCC1 + CC([NH])=O | 96.6 |
| C-N | CCC1CCCC([NH])C1 + C[C]=O | 97.0 |
| C-C | CCC1CCCC(N[C]=O)C1 + [CH3] | 87.9 |
| C-H | [CH2]CC1CCCC(NC(C)=O)C1 + [H] | 101.3 |
| C-H | C[CH]C1CCCC(NC(C)=O)C1 + [H] | 98.7 |
| C-H | CC[C]1CCCC(NC(C)=O)C1 + [H] | 97.8 |
| C-H | CCC1[CH]CCC(NC(C)=O)C1 + [H] | 99.4 |
| C-H | CCC1C[CH]CC(NC(C)=O)C1 + [H] | 98.9 |
| C-H | CCC1CC[CH]C(NC(C)=O)C1 + [H] | 99.5 |
| C-H | CCC1CCC[C](NC(C)=O)C1 + [H] | 95.1 |
| N-H | CCC1CCCC([N]C(C)=O)C1 + [H] | 107.2 |
| C-H | [CH2]C(=O)NC1CCCC(CC)C1 + [H] | 98.4 |
| C-H | CCC1[CH]C(NC(C)=O)CCC1 + [H] | 100.2 |